Bond dissociation enthalpies (calculated, gas phase, 298.15 K, machine-learned potential, ±0.5 kcal/mol):

CC(CCCl)N(C)C:

| bond | radicals formed | bond dissociation enthalpy (kcal/mol) |
| --- | --- | --- |
| C-C | [CH3] + CN(C)[CH]CCCl | 80.9 |
| C-C | C[CH]N(C)C + [CH2]CCl | 81.1 |
| C-C | [CH2]C(C)N(C)C + [CH2]Cl | 89.4 |
| C-Cl | [CH2]CC(C)N(C)C + [Cl] | 85.8 |
| C-N | C[CH]CCCl + C[N]C | 78.3 |
| C-N | C[N]C(C)CCCl + [CH3] | 77.7 |
| C-H | [CH2]C(CCCl)N(C)C + [H] | 102.0 |
| C-H | C[C](CCCl)N(C)C + [H] | 91.9 |
| C-H | CC([CH]CCl)N(C)C + [H] | 98.2 |
| C-H | CC(C[CH]Cl)N(C)C + [H] | 98.3 |
| C-H | [CH2]N(C)C(C)CCCl + [H] | 91.6 |

CC(CCCl)P(=O)(O)O:

| bond | radicals formed | bond dissociation enthalpy (kcal/mol) |
| --- | --- | --- |
| C-C | [CH3] + O=P(O)(O)[CH]CCCl | 88.7 |
| C-C | C[CH]P(=O)(O)O + [CH2]CCl | 86.9 |
| C-C | [CH2]C(C)P(=O)(O)O + [CH2]Cl | 88.0 |
| C-Cl | [CH2]CC(C)P(=O)(O)O + [Cl] | 84.9 |
| C-P | C[CH]CCCl + O=[P](O)O | 90.1 |
| O-P | CC(CCCl)[P](=O)O + [OH] | 120.9 |
| C-H | [CH2]C(CCCl)P(=O)(O)O + [H] | 101.2 |
| C-H | C[C](CCCl)P(=O)(O)O + [H] | 96.1 |
| C-H | CC([CH]CCl)P(=O)(O)O + [H] | 97.1 |
| C-H | CC(C[CH]Cl)P(=O)(O)O + [H] | 97.3 |
| O-H | CC(CCCl)P([O])(=O)O + [H] | 114.4 |

CC(CCCl)[N+](=O)[O-]:

| bond | radicals formed | bond dissociation enthalpy (kcal/mol) |
| --- | --- | --- |
| C-C | [CH3] + O=[N+]([O-])[CH]CCCl | 88.7 |
| C-C | C[CH][N+](=O)[O-] + [CH2]CCl | 86.3 |
| C-C | [CH2]C(C)[N+](=O)[O-] + [CH2]Cl | 89.9 |
| C-Cl | [CH2]CC(C)[N+](=O)[O-] + [Cl] | 84.7 |
| C-H | [CH2]C(CCCl)[N+](=O)[O-] + [H] | 103.1 |
| C-H | C[C](CCCl)[N+](=O)[O-] + [H] | 94.6 |
| C-H | CC([CH]CCl)[N+](=O)[O-] + [H] | 100.6 |
| C-H | CC(C[CH]Cl)[N+](=O)[O-] + [H] | 97.7 |
| C-N | C[CH]CCCl + O=[N+][O-] | 62.6 |